Computed effects of one substituent (isolated molecules, 298.15 K, machine-learned potential, ±2 kJ/mol):

Bond dissociation enthalpy

substituent	molecule	product	bond dissociation enthalpy (kJ/mol)
methoxy	COc1ccc(CC(C)=O)[nH]1	COC1=CC=C(CC(C)=O)[N]1 + [H]	333
acetoxy	CC(=O)Cc1ccc(OC(C)=O)[nH]1	CC(=O)CC1=CC=C(OC(C)=O)[N]1 + [H]	360
hydroxymethyl	CC(=O)Cc1ccc(CO)[nH]1	CC(=O)CC1=CC=C(CO)[N]1 + [H]	384
H	CC(=O)Cc1ccc[nH]1	CC(=O)CC1=CC=C[N]1 + [H]	390
methoxycarbonyl	COC(=O)c1ccc(CC(C)=O)[nH]1	COC(=O)C1=CC=C(CC(C)=O)[N]1 + [H]	409

Deprotonation enthalpy

substituent	molecule	product	deprotonation enthalpy (kJ/mol)
chloro	COC(=O)C(N)C(=O)NCCl	COC(=O)C(N)C(=O)[N-]CCl	1426
fluoro	COC(=O)C(N)C(=O)NCF	COC(=O)C(N)C(=O)[N-]CF	1446
phenyl	COC(=O)C(N)C(=O)NCc1ccccc1	COC(=O)C(N)C(=O)[N-]Cc1ccccc1	1460
vinyl	C=CCNC(=O)C(N)C(=O)OC	C=CC[N-]C(=O)C(N)C(=O)OC	1461
H	CNC(=O)C(N)C(=O)OC	C[N-]C(=O)C(N)C(=O)OC	1473

Proton affinity

substituent	molecule	product	proton affinity (kJ/mol)
carbamoyl	CN(C)c1nccc(C(N)=O)n1	CN(C)c1nc(C(N)=O)cc[nH+]1	931
hydroxy	CN(C)c1nccc(O)n1	CN(C)c1nc(O)cc[nH+]1	960
ethyl	CCc1ccnc(N(C)C)n1	CCc1cc[nH+]c(N(C)C)n1	965
isopropyl	CC(C)c1ccnc(N(C)C)n1	CC(C)c1cc[nH+]c(N(C)C)n1	966
benzyl	CN(C)c1nccc(Cc2ccccc2)n1	CN(C)c1nc(Cc2ccccc2)cc[nH+]1	969